Conformers of CCN1C[C@@H](O)CC1=O, computed (gas phase, atoms numbered as in the SMILES, hydrogens last, ±0.1 kcal/mol):

| conformer | shape | energy above the lowest (kcal/mol) |
| --- | --- | --- |
| 1 | C1-C2-N3-C4 72°; C4-C5-O6-H18 60° | 0.00 |
| 2 | C1-C2-N3-C4 -77°; C4-C5-O6-H18 60° | 0.16 |
| 3 | C1-C2-N3-C4 77°; C4-C5-O6-H18 166° | 0.29 |
| 4 | C1-C2-N3-C4 74°; C4-C5-O6-H18 -64° | 0.71 |
| 5 | C1-C2-N3-C4 77°; C4-C5-O6-H18 -175° | 0.79 |